Calculated dissociation curves (isolated molecules, molecules kept rigid in the shapes that they have in contact, zero with the same shapes far apart, from a machine-learned potential, ±0.004 eV)

**N=C[SiH3] and CC(C)=O, N···C**

{"distance_angstrom": 2.67, "energy_ev": -0.113}
{"distance_angstrom": 2.87, "energy_ev": -0.204}
{"distance_angstrom": 3.07, "energy_ev": -0.225}
{"distance_angstrom": 3.27, "energy_ev": -0.213}
{"distance_angstrom": 3.47, "energy_ev": -0.189}
{"distance_angstrom": 3.77, "energy_ev": -0.148}
{"distance_angstrom": 4.07, "energy_ev": -0.114}
{"distance_angstrom": 4.57, "energy_ev": -0.073}
{"distance_angstrom": 5.07, "energy_ev": -0.048}
{"distance_angstrom": 6.07, "energy_ev": -0.022}
{"distance_angstrom": 7.07, "energy_ev": -0.012}
{"distance_angstrom": 9.07, "energy_ev": -0.005}

**N/N=C/C(N)=O and C#C, O···C**

{"distance_angstrom": 2.75, "energy_ev": -0.097}
{"distance_angstrom": 2.95, "energy_ev": -0.195}
{"distance_angstrom": 3.15, "energy_ev": -0.217}
{"distance_angstrom": 3.35, "energy_ev": -0.205}
{"distance_angstrom": 3.55, "energy_ev": -0.180}
{"distance_angstrom": 3.85, "energy_ev": -0.138}
{"distance_angstrom": 4.15, "energy_ev": -0.102}
{"distance_angstrom": 4.65, "energy_ev": -0.060}
{"distance_angstrom": 5.15, "energy_ev": -0.036}
{"distance_angstrom": 6.15, "energy_ev": -0.015}
{"distance_angstrom": 7.15, "energy_ev": -0.007}
{"distance_angstrom": 9.15, "energy_ev": -0.002}